Relaxed molecules, calculated positions (pm). Atoms in no particular order

26
C9H14OS2
S -136.3 38.8 376.0
H 235.5 -43.8 -70.5
C 108.5 -159.8 -289.5
C 206.4 155.5 -10.1
H 139.8 240.7 -4.7
H -65.3 -37.8 -307.6
H -23.3 79.1 129.4
C -312.7 72.7 384.2
O -70.2 166.6 339.9
H 64.0 -247.1 -242.8
H -194.2 -154.6 235.2
C 32.9 20.6 -126.1
C -142.1 -59.8 228.7
H 304.9 166.7 32.8
S -63.0 -101.5 -28.6
C 221.3 -173.7 -358.9
H -366.9 -21.4 392.4
C 37.4 -29.2 -271.4
H -23.3 114.0 -123.1
H -341.0 126.6 294.1
H 269.2 -269.8 -370.2
H 87.3 47.6 -330.8
H -329.6 133.4 472.7
C 168.1 41.1 -66.8
C -75.1 -16.0 122.1
H 268.4 -88.6 -406.5

Bonds of each atom but hydrogen, with their lengths:
S1: C8 179.8, O9 148.3, C13 177.3
C3: H10 108.5, C16 133.2, C18 149.8
C4: H5 108.3, H14 108.0, C24 133.3
C8: S1 179.8, H17 108.9, H20 108.7, H23 108.6
O9: S1 148.3
C12: S15 183.3, C18 153.7, H19 109.0, C24 149.0
C13: S1 177.3, H11 108.4, C25 133.3
S15: C12 183.3, C25 173.7
C16: C3 133.2, H21 108.0, H26 108.3
C18: C3 149.8, H6 109.2, C12 153.7, H22 109.2
C24: H2 108.5, C4 133.3, C12 149.0
C25: H7 108.5, C13 133.3, S15 173.7

Double bonds: S1=O9, C3=C16, C4=C24, C13=C25

SMILES: C=CC[C@H](C=C)S/C=C/[S@](C)=O

Atoms in the order of the SMILES: C16, C3, C18, C12, C24, C4, S15, C25, C13, S1, C8, O9


30
C11H15NO3
H -105.6 63.0 20.9
H -434.8 -64.3 -217.6
H 42.1 -238.2 73.4
H 110.9 -234.6 -87.9
C -84.2 -149.7 -73.6
H -190.2 -206.2 104.0
C -223.4 -70.2 -255.5
H 74.7 274.7 -7.6
C 52.4 -176.8 -16.2
H -9.8 -86.4 -264.7
C -325.0 -137.1 -48.1
O -42.3 120.3 65.1
H 96.1 205.2 249.5
N 173.5 290.9 4.0
H 17.9 -23.8 201.3
H 331.7 90.1 248.7
C -98.1 -100.8 -203.7
H 226.1 339.5 -66.3
H 226.9 -78.7 61.0
C -199.2 -167.8 3.2
C 60.2 38.6 121.9
H -413.0 -151.9 12.9
H -232.1 -32.6 -356.4
C 241.2 216.0 93.0
C -337.4 -88.1 -177.5
O 242.4 62.5 274.8
H 149.0 9.5 -70.3
C 156.7 135.0 191.3
C 130.1 -49.7 19.6
O 363.0 212.0 100.6

Bonds of each atom but hydrogen, with their lengths:
C5: C9 150.6, C17 139.7, C20 139.5
C7: C17 139.0, H23 108.0, C25 139.3
C9: H3 109.1, H4 109.1, C5 150.6, C29 153.2
C11: C20 139.3, H22 108.1, C25 138.9
O12: H1 96.1, C21 142.9
N14: H8 100.8, H18 100.4, C24 134.6
C17: C5 139.7, C7 139.0, H10 108.3
C20: C5 139.5, H6 108.2, C11 139.3
C21: O12 142.9, H15 109.5, C28 153.0, C29 152.1
C24: N14 134.6, C28 152.9, O30 122.1
C25: H2 108.0, C7 139.3, C11 138.9
O26: H16 97.0, C28 139.9
C28: H13 109.5, C21 153.0, C24 152.9, O26 139.9
C29: C9 153.2, H19 109.2, C21 152.1, H27 109.3
O30: C24 122.1

Double bond: C24=O30
Aromatic bonds: C5:C17, C5:C20, C7:C17, C7:C25, C11:C20, C11:C25

SMILES: NC(=O)[C@H](O)[C@@H](O)CCc1ccccc1

Atoms in the order of the SMILES: N14, C24, O30, C28, O26, C21, O12, C29, C9, C5, C17, C7, C25, C11, C20


17
C4H10N2S
S 201.3 42.8 -9.0
H -132.5 -55.9 200.8
H 155.9 140.1 -223.5
H -30.4 -218.1 55.1
C 180.6 178.3 -124.8
H -223.6 -42.7 -175.6
H -251.6 45.7 -26.8
H 12.0 -16.3 262.6
N -52.1 24.9 -80.7
H -197.2 -122.9 -20.2
H 124.3 -171.9 122.3
H 275.5 231.1 -127.3
C -187.0 -28.4 -74.1
H 101.2 244.1 -90.8
N -40.3 -92.2 220.8
C 25.1 -134.4 97.2
C 38.5 -24.0 -6.3

Bonds of each atom but hydrogen, with their lengths:
S1: C5 179.4, C17 176.0
C5: S1 179.4, H3 108.7, H12 108.6, H14 108.6
N9: C13 145.2, C17 127.0
C13: H6 108.8, H7 109.1, N9 145.2, H10 109.3
N15: H2 101.1, H8 101.2, C16 146.1
C16: H4 108.9, H11 109.0, N15 146.1, C17 151.9
C17: S1 176.0, N9 127.0, C16 151.9

Double bond: N9=C17

SMILES: C/N=C(\CN)SC

Atoms in the order of the SMILES: C13, N9, C17, C16, N15, S1, C5